# Heats of reaction (calculated, gas phase, 298.15 K, ±0.03 eV)

| reaction | type | heat of reaction (eV) | ΔG (eV) |
| --- | --- | --- | --- |
| COc1ncc2cncnc2c1[Si](C)(C)CC(F)(F)F + ClCl → COc1nc(Cl)c2cncnc2c1[Si](C)(C)CC(F)(F)F + Cl | chlorination of the aromatic ring | -1.329 | -1.297 |
| COc1ncc2cncnc2c1[Si](C)(C)CC(F)(F)F + ClCl → COc1ncc2cnc(Cl)nc2c1[Si](C)(C)CC(F)(F)F + Cl | chlorination of the aromatic ring | -1.326 | -1.293 |
| CC(=O)CC(C)(C)C1CC1 + CN → CN=C(C)CC(C)(C)C1CC1 + O | imine formation with methylamine | 0.007 | 0.070 |
| CC(=O)CC(C)(C)C1CC1 + ClCl → CC(=O)C(Cl)C(C)(C)C1CC1 + Cl | chlorination of a saturated carbon | -1.191 | -1.155 |
| C=CC1CC(C(=O)OC)OC1=O + O → COC(=O)C1CC(CCO)C(=O)O1 | addition of water to the C=C bond | -0.385 | 0.125 |
| C=CC1CC(C(=O)OC)OC1=O + ClCl → C=CC1CC(C(=O)OCCl)OC1=O + Cl | chlorination of a saturated carbon | -1.219 | -1.174 |